Calculated conformers (gas phase, atoms numbered as in the SMILES, hydrogens last, ±0.4 kJ/mol)

CO[C@H]1CCC[C@H](C(C)=O)[C@H](/C=N/O)C1

conformer: shape | relative energy (kJ/mol)
1: C1-O2-C3-C4 163°; C6-C7-C8-C9 169°; C7-C11-C12-N13 124°; C12-N13-O14-H32 179° | 0.0
2: C1-O2-C3-C4 156°; C6-C7-C8-C9 94°; C7-C11-C12-N13 -6°; C12-N13-O14-H32 178° | 4.1
3: C1-O2-C3-C4 161°; C6-C7-C8-C9 166°; C7-C11-C12-N13 -127°; C12-N13-O14-H32 179° | 5.9
4: C1-O2-C3-C4 65°; C6-C7-C8-C9 -174°; C7-C11-C12-N13 7°; C12-N13-O14-H32 -180° | 9.4
5: C1-O2-C3-C4 76°; C6-C7-C8-C9 -87°; C7-C11-C12-N13 -2°; C12-N13-O14-H32 -179° | 11.0

CO[C@H]1CCC[C@H](C(C)=O)[C@@H](/C=N\O)C1

1: C1-O2-C3-C4 156°; C6-C7-C8-C9 83°; C7-C11-C12-N13 72°; C12-N13-O14-H32 179° | 0.0
2: C1-O2-C3-C4 75°; C6-C7-C8-C9 83°; C7-C11-C12-N13 -66°; C12-N13-O14-H32 -176° | 0.4
3: C1-O2-C3-C4 156°; C6-C7-C8-C9 -79°; C7-C11-C12-N13 -152°; C12-N13-O14-H32 179° | 1.3
4: C1-O2-C3-C4 171°; C6-C7-C8-C9 93°; C7-C11-C12-N13 66°; C12-N13-O14-H32 178° | 2.7
5: C1-O2-C3-C4 69°; C6-C7-C8-C9 124°; C7-C11-C12-N13 -92°; C12-N13-O14-H32 -178° | 3.5